A distorted molecule, calculated positions (Å) and forces (kJ/mol/Å, ±0.9). Atoms in the order of the SMILES, hydrogens last

C=CC[C@@H]1CCC=C1C(F)(F)F:

Energy above the relaxed shape: 37.6 kJ/mol

C1: at (2.514, 0.722, 1.272); force (220.5, -57.2, 216.7)
C2: at (1.554, 0.945, 0.449); force (-269.7, 78.8, -233.0)
C3: at (0.120, 1.298, 0.872); force (183.4, -13.4, 90.2)
C4: at (-0.863, 0.224, 0.529); force (-153.0, -27.6, -50.5)
C5: at (-0.543, -1.173, 1.114); force (-70.2, 31.9, -25.1)
C6: at (-0.011, -2.002, -0.060); force (136.7, -122.2, 53.5)
C7: at (-0.446, -1.275, -1.277); force (39.4, -140.8, -79.7)
C8: at (-0.890, -0.097, -0.943); force (-154.3, 235.3, -115.7)
C9: at (-1.425, 0.910, -1.972); force (-105.9, -168.6, -8.8)
F10: at (-1.546, 0.370, -3.235); force (-0.8, 34.8, 130.9)
F11: at (-2.672, 1.382, -1.629); force (116.3, -43.5, -27.9)
F12: at (-0.628, 1.932, -2.091); force (59.4, 120.3, -5.9)
H13: at (3.518, 0.474, 0.970); force (9.2, 0.2, -23.7)
H14: at (2.379, 0.763, 2.349); force (-14.9, 3.0, -5.8)
H15: at (1.740, 0.916, -0.641); force (-11.7, -4.3, 62.3)
H16: at (0.141, 1.403, 1.978); force (-13.8, 21.1, -59.7)
H17: at (-0.140, 2.239, 0.410); force (-22.9, 29.1, 1.6)
H18: at (-1.887, 0.585, 0.814); force (78.0, -36.4, -1.0)
H19: at (-1.463, -1.621, 1.471); force (-16.9, -4.1, 7.8)
H20: at (0.112, -1.072, 1.959); force (49.0, -19.1, 24.1)
H21: at (-0.331, -3.061, -0.045); force (-5.6, 51.8, 4.6)
H22: at (1.100, -2.051, -0.011); force (-50.7, 5.4, -16.9)
H23: at (-0.393, -1.676, -2.299); force (-1.5, 25.4, 62.0)